# Computed vibrations (isolated molecules, harmonic)

## C=C(CO/C=C\C(N)=O)[Si](C)(C)C, C9H17NO2Si

Harmonic vibrations (cm^-1): 27, 34, 50, 66, 98, 123, 137, 162, 172, 180, 185, 187, 206, 220, 236, 284, 341, 354, 364, 367, 387, 541, 560, 565, 616, 656, 680, 700, 706, 711, 728, 757, 778, 781, 826, 861, 866, 871, 873, 954, 968, 972, 994, 1052, 1110, 1138, 1236, 1266, 1287, 1290, 1297, 1312, 1365, 1385, 1447, 1454, 1458, 1460, 1463, 1470, 1472, 1478, 1505, 1622, 1652, 1686, 1747, 3026, 3026, 3028, 3028, 3105, 3108, 3109, 3110, 3111, 3112, 3116, 3123, 3166, 3207, 3229, 3593, 3737
Zero-point energy: 155.4 kcal/mol
Entropy at 298.15 K (vibrations below 60 cm^-1 counted as 60): 551.9 J/(mol K)
Rotational constants (GHz): 1.122, 0.398, 0.357

## C=C(CO/C=C\C(N)=O)c1ccco1, C10H11NO3

Harmonic vibrations (cm^-1): 14, 31, 47, 65, 105, 152, 169, 183, 248, 275, 344, 351, 362, 404, 468, 542, 591, 601, 605, 616, 676, 727, 749, 757, 770, 825, 832, 863, 886, 899, 924, 928, 956, 970, 992, 1035, 1055, 1108, 1118, 1136, 1149, 1207, 1255, 1261, 1310, 1361, 1367, 1397, 1434, 1444, 1458, 1503, 1532, 1607, 1622, 1684, 1689, 1748, 3052, 3118, 3158, 3172, 3229, 3255, 3264, 3275, 3293, 3597, 3741
Zero-point energy: 123.7 kcal/mol
Entropy at 298.15 K (vibrations below 60 cm^-1 counted as 60): 486.9 J/(mol K)
Rotational constants (GHz): 1.133, 0.398, 0.334